Conformers, calculated (isolated molecules, atoms numbered as in the SMILES, hydrogens last, machine-learned potential, ±0.4 kJ/mol)

CC#CCOCc1ccc(F)cc1

conformer: shape | ΔE (kJ/mol)
1: C3-C4-O5-C6 61°; C4-O5-C6-C7 62°; O5-C6-C7-C8 -114° | 0.00
2: C3-C4-O5-C6 67°; C4-O5-C6-C7 -175°; O5-C6-C7-C8 51° | 4.19
3: C3-C4-O5-C6 67°; C4-O5-C6-C7 -175°; O5-C6-C7-C8 -130° | 4.19
4: C3-C4-O5-C6 68°; C4-O5-C6-C7 -83°; O5-C6-C7-C8 -45° | 5.88
5: C3-C4-O5-C6 -179°; C4-O5-C6-C7 178°; O5-C6-C7-C8 148° | 9.08

O=C(Nc1nnon1)[C@@H]1C[C@@H]2CC[C@@H]2[C@@H]1[C@@H](O)C1CCSCC1

1: O1-C2-N3-C4 -175°; C2-N3-C4-N5 -174°; O1-C2-C9-C10 72°; C14-C15-C16-O17 -67°; C15-C16-O17-H36 -76°; C16 on C18 equatorial; hydrogen bond O17-H···O1 1.85 Å | 0.00
2: O1-C2-N3-C4 10°; C2-N3-C4-N5 165°; O1-C2-C9-C10 15°; C14-C15-C16-O17 66°; C15-C16-O17-H36 71°; C16 on C18 equatorial | 23.96
3: O1-C2-N3-C4 172°; C2-N3-C4-N5 -178°; O1-C2-C9-C10 112°; C14-C15-C16-O17 -31°; C15-C16-O17-H36 -63°; hydrogen bond O17-H···O1 1.97 Å | 24.83
4: O1-C2-N3-C4 177°; C2-N3-C4-N5 -26°; O1-C2-C9-C10 115°; C14-C15-C16-O17 -38°; C15-C16-O17-H36 -57°; hydrogen bond O17-H···O1 1.88 Å | 25.46

O=C(Nc1nnon1)[C@@H]1C[C@@H]2CC[C@@H]2[C@@H]1[C@H](O)C1CCSCC1

1: O1-C2-N3-C4 179°; C2-N3-C4-N5 -176°; O1-C2-C9-C10 100°; C14-C15-C16-O17 -175°; C15-C16-O17-H36 173°; C16 on C18 equatorial | 0.00
2: O1-C2-N3-C4 7°; C2-N3-C4-N5 166°; O1-C2-C9-C10 7°; C14-C15-C16-O17 -179°; C15-C16-O17-H36 -175°; hydrogen bond N3-H···O17 1.90 Å | 1.63
3: O1-C2-N3-C4 177°; C2-N3-C4-N5 15°; O1-C2-C9-C10 98°; C14-C15-C16-O17 -175°; C15-C16-O17-H36 174°; C16 on C18 equatorial | 5.96
4: O1-C2-N3-C4 179°; C2-N3-C4-N5 8°; O1-C2-C9-C10 98°; C14-C15-C16-O17 -175°; C15-C16-O17-H36 174°; C16 on C18 equatorial | 6.16
5: O1-C2-N3-C4 3°; C2-N3-C4-N5 179°; O1-C2-C9-C10 8°; C14-C15-C16-O17 -174°; C15-C16-O17-H36 -67°; hydrogen bond N3-H···O17 1.89 Å | 14.89